## Torsional profiles of C=CCc1cc[nH]c(=O)c1 (computed, isolated molecules, the rest relaxed at each angle, atoms numbered as in the SMILES, hydrogens last, ±0.004 eV)

C1-C2-C3-C4 angle (degrees)	relative energy (eV)
0	0.020
30	0.041
60	0.098
90	0.049
120	0.000
150	0.045
180	0.105
210	0.045
240	0.000
270	0.049
300	0.098
330	0.041